Bond dissociation enthalpy by substituent (calculated, isolated molecules, 298.15 K, ±0.6 kcal/mol)

substituent: molecule, product, bond dissociation enthalpy (kcal/mol)
dimethylamino: CN(C)c1ncc(S(C)(=O)=O)cn1, CN(C)c1n[c]c(S(C)(=O)=O)cn1 + [H], 106.8
phenyl: CS(=O)(=O)c1cnc(-c2ccccc2)nc1, CS(=O)(=O)c1[c]nc(-c2ccccc2)nc1 + [H], 107.1
ethyl: CCc1ncc(S(C)(=O)=O)cn1, CCc1n[c]c(S(C)(=O)=O)cn1 + [H], 107.3
carbamoyl: CS(=O)(=O)c1cnc(C(N)=O)nc1, CS(=O)(=O)c1[c]nc(C(N)=O)nc1 + [H], 107.5
amino: CS(=O)(=O)c1cnc(N)nc1, CS(=O)(=O)c1[c]nc(N)nc1 + [H], 107.8

vinyl: C=CCNS(=O)(=O)c1cccc(F)c1, C=C[CH]NS(=O)(=O)c1cccc(F)c1 + [H], 81.0
phenyl: O=S(=O)(NCc1ccccc1)c1cccc(F)c1, O=S(=O)(N[CH]c1ccccc1)c1cccc(F)c1 + [H], 84.8
amino: NCNS(=O)(=O)c1cccc(F)c1, N[CH]NS(=O)(=O)c1cccc(F)c1 + [H], 91.8
isopropyl: CC(C)CNS(=O)(=O)c1cccc(F)c1, CC(C)[CH]NS(=O)(=O)c1cccc(F)c1 + [H], 94.4
hydroxymethyl: O=S(=O)(NCCO)c1cccc(F)c1, O=S(=O)(N[CH]CO)c1cccc(F)c1 + [H], 94.8

methyl: CCNC(=O)OCc1ccccc1, CCNC([O])=O + [CH2]c1ccccc1, 76.6
carboxy: O=C(O)CNC(=O)OCc1ccccc1, [O]C(=O)NCC(=O)O + [CH2]c1ccccc1, 76.7
hydroxymethyl: O=C(NCCO)OCc1ccccc1, [O]C(=O)NCCO + [CH2]c1ccccc1, 77.1
amino: NCNC(=O)OCc1ccccc1, NCNC([O])=O + [CH2]c1ccccc1, 77.2
bromo: O=C(NCBr)OCc1ccccc1, [O]C(=O)NCBr + [CH2]c1ccccc1, 77.6